**Computed enthalpies of isomers (isolated molecules, 298.15 K, ±0.3 kcal/mol)**

C7H10O

{"isomer": "C=CCC(=O)C1CC1", "delta_h_relative_to_the_lowest_isomer_listed_kcal_per_mol": 3.9}
{"isomer": "C=C(C)C(=O)C1CC1", "delta_h_relative_to_the_lowest_isomer_listed_kcal_per_mol": 0.0}

C7H9ClO

{"isomer": "C=CC[C@@H](C=O)/C=C\\Cl", "delta_h_relative_to_the_lowest_isomer_listed_kcal_per_mol": 2.8}
{"isomer": "CO/C=C/C=C/C=C\\Cl", "delta_h_relative_to_the_lowest_isomer_listed_kcal_per_mol": 10.0}
{"isomer": "O=C[C@@H](Cl)/C=C/C1CC1", "delta_h_relative_to_the_lowest_isomer_listed_kcal_per_mol": 9.5}
{"isomer": "OC/C=C/C=C/C=C\\Cl", "delta_h_relative_to_the_lowest_isomer_listed_kcal_per_mol": 4.5}
{"isomer": "ClCCC=C=C[C@@H]1CO1", "delta_h_relative_to_the_lowest_isomer_listed_kcal_per_mol": 34.1}
{"isomer": "C=C(C)[C@@H](C=O)/C=C\\Cl", "delta_h_relative_to_the_lowest_isomer_listed_kcal_per_mol": 0.0}
{"isomer": "ClCC=C=CC[C@@H]1CO1", "delta_h_relative_to_the_lowest_isomer_listed_kcal_per_mol": 35.1}
{"isomer": "CC(=O)CC=C=CCCl", "delta_h_relative_to_the_lowest_isomer_listed_kcal_per_mol": 6.0}

C12H21F2NO2

{"isomer": "CO[C@@]12CC[C@@H](C(C)(C)C(F)F)[C@@H]1OCNC2", "delta_h_relative_to_the_lowest_isomer_listed_kcal_per_mol": 0.0}
{"isomer": "CO[C@@]12CC[C@H](C(C)(C)C(F)F)[C@@H]1OCNC2", "delta_h_relative_to_the_lowest_isomer_listed_kcal_per_mol": 2.3}
{"isomer": "CO[C@@]12CC[C@H](C(C)(C)C(F)F)[C@H]1OCNC2", "delta_h_relative_to_the_lowest_isomer_listed_kcal_per_mol": 1.6}
{"isomer": "CO[C@@]12CC[C@@H](C(C)(C)C(F)F)[C@H]1OCNC2", "delta_h_relative_to_the_lowest_isomer_listed_kcal_per_mol": 4.4}

C8H18OSi2

{"isomer": "C=CO[C@@H](/C=C/[SiH3])[Si](C)(C)C", "delta_h_relative_to_the_lowest_isomer_listed_kcal_per_mol": 0.0}
{"isomer": "C=CO[C@@H](/C=C\\[SiH3])[Si](C)(C)C", "delta_h_relative_to_the_lowest_isomer_listed_kcal_per_mol": 1.3}